Tautomers (computed, isolated molecules, 298.15 K, ±0.02 eV):

{"tautomer_a": "Nc1nccc(C(=O)O)n1", "tautomer_b": "N=c1nccc(C(=O)O)[nH]1", "delta_h_a_to_b_ev": 0.804, "delta_g_a_to_b_ev": 0.791, "b_at_equilibrium": "<1"}
{"tautomer_a": "Nc1nccc(C(=O)O)n1", "tautomer_b": "N=c1nc(C(=O)O)cc[nH]1", "delta_h_a_to_b_ev": 0.734, "delta_g_a_to_b_ev": 0.736, "b_at_equilibrium": "<1"}
{"tautomer_a": "CCCC(=O)c1cccc([N+](=O)[O-])c1", "tautomer_b": "CCC=C(O)c1cccc([N+](=O)[O-])c1", "delta_h_a_to_b_ev": 0.456, "delta_g_a_to_b_ev": 0.453, "b_at_equilibrium": "<1"}
{"tautomer_a": "COC1CC(=O)N(C#N)C1", "tautomer_b": "COC1C=C(O)N(C#N)C1", "delta_h_a_to_b_ev": 0.945, "delta_g_a_to_b_ev": 0.938, "b_at_equilibrium": "<1"}